**Bonds broken and formed, calculated (isolated molecules, 298.15 K, bond dissociation enthalpies in kcal/mol, from a machine-learned potential, ±0.6 kcal/mol)**

CC(=O)CNC(=O)C(N)C(C)(C)C + CCl -> CN + CC(=O)CNC(=O)C(Cl)C(C)(C)C: ΔH 2.3 kcal/mol
  broken: N-C in CC(=O)CNC(=O)C(N)C(C)(C)C 81.4, C-Cl in CCl 83.6
  formed: N-C in CN 84.2, C-Cl in CC(=O)CNC(=O)C(Cl)C(C)(C)C 78.5

CC(=O)CNC(=O)C(N)C(F)(F)F + C -> CCC(C)=O + NC(=O)C(N)C(F)(F)F: ΔH -0.2 kcal/mol
  broken: C-N in CC(=O)CNC(=O)C(N)C(F)(F)F 93.9, C-H in C 104.7
  formed: C-C in CCC(C)=O 84.6, N-H in NC(=O)C(N)C(F)(F)F 114.2

CC(=O)CNC(=O)C(N)CN + N -> NCC(N)C(=O)NCC(N)=O + C: ΔH -12.0 kcal/mol
  broken: C-C in CC(=O)CNC(=O)C(N)CN 85.8, N-H in N 107.2
  formed: C-N in NCC(N)C(=O)NCC(N)=O 100.3, C-H in C 104.7